Bond lengths and angles of C=C[C@@H](C[C@H](C=C)[C@H]1CO1)OC(F)(F)F, calculated (isolated molecules, atoms numbered as in the SMILES, hydrogens last):

bond: length (Å)
- C1=C2: 1.330
- C2-C3: 1.494
- C3-C4: 1.521
- C4-C5: 1.533
- C5-C6: 1.501
- C6=C7: 1.331
- C5-C8: 1.509
- C8-C9: 1.459
- C9-O10: 1.434
- C3-O11: 1.459
- O11-C12: 1.335
- C12-F13: 1.340
- C12-F14: 1.324
- C12-F15: 1.336
- O10-C8: 1.431

angle: value (degrees)
- C1-C2-C3: 123.0
- C2-C3-C4: 112.1
- C2-C3-O11: 109.0
- C4-C3-O11: 105.2
- C3-C4-C5: 113.3
- C4-C5-C6: 110.8
- C4-C5-C8: 110.8
- C6-C5-C8: 108.8
- C5-C6-C7: 124.3
- C5-C8-C9: 121.9
- C5-C8-O10: 117.3
- C9-C8-O10: 59.5
- C8-C9-O10: 59.3
- C9-O10-C8: 61.2